A relaxed molecule: computed positions (Å); atoms in the order of the SMILES, hydrogens last

16
C5H6F3NO
N 3.021 0.845 0.945
C 1.926 0.744 1.302
C 0.522 0.632 1.697
C -0.409 1.163 0.605
C -0.301 0.389 -0.685
O -0.687 -0.966 -0.386
C -0.712 -1.796 -1.437
F -1.596 -1.413 -2.365
F -1.054 -2.997 -1.008
F 0.471 -1.885 -2.049
H 0.304 -0.414 1.904
H 0.378 1.191 2.621
H -1.436 1.115 0.967
H -0.177 2.207 0.395
H 0.720 0.392 -1.067
H -0.973 0.795 -1.439

Bonds of each atom but hydrogen, with their lengths:
N1: C2 1.156
C2: N1 1.156, C3 1.463
C3: C2 1.463, C4 1.530, H11 1.088, H12 1.089
C4: C3 1.530, C5 1.508, H13 1.090, H14 1.090
C5: C4 1.508, O6 1.440, H15 1.090, H16 1.089
O6: C5 1.440, C7 1.339
C7: O6 1.339, F8 1.338, F9 1.320, F10 1.335
F8: C7 1.338
F9: C7 1.320
F10: C7 1.335

Triple bond: N1#C2

SMILES: N#CCCCOC(F)(F)F